**Computed enthalpies of homolysis (gas phase, 298.15 K, machine-learned potential, ±1.8 kJ/mol)**

CCC(O)CCc1ccccc1

bond: radicals formed | enthalpy of homolysis (kJ/mol)
C-H: CCC(O)CCc1cc[c]cc1 + [H] | 472.0
C-H: CCC(O)CCc1[c]cccc1 + [H] | 469.6
C-H: CCC(O)CCc1c[c]ccc1 + [H] | 468.2
O-H: CCC([O])CCc1ccccc1 + [H] | 439.0
C-C: [CH2]CC(O)CC + [c]1ccccc1 | 427.7
C-H: [CH2]CC(O)CCc1ccccc1 + [H] | 424.2
C-H: CCC(O)[CH]Cc1ccccc1 + [H] | 415.9
C-H: C[CH]C(O)CCc1ccccc1 + [H] | 413.6
C-O: CC[CH]CCc1ccccc1 + [OH] | 401.0
C-H: CC[C](O)CCc1ccccc1 + [H] | 395.9
C-C: [CH3] + [CH2]C(O)CCc1ccccc1 | 374.5
C-H: CCC(O)C[CH]c1ccccc1 + [H] | 368.8
C-C: CC[CH]O + [CH2]Cc1ccccc1 | 365.8
C-C: [CH2]C + O[CH]CCc1ccccc1 | 357.7
C-C: [CH2]C(O)CC + [CH2]c1ccccc1 | 326.5

CCC(O)CF

C-F: [CH2]C(O)CC + [F] | 477.6
O-H: CCC([O])CF + [H] | 451.8
C-H: [CH2]CC(O)CF + [H] | 425.9
C-H: CCC(O)[CH]F + [H] | 423.9
C-H: C[CH]C(O)CF + [H] | 418.9
C-O: CC[CH]CF + [OH] | 405.5
C-H: CC[C](O)CF + [H] | 396.5
C-C: [CH3] + [CH2]C(O)CF | 379.3
C-C: CC[CH]O + [CH2]F | 376.5
C-C: [CH2]C + O[CH]CF | 362.3

CCC(O)CN

O-H: CCC([O])CN + [H] | 449.5
C-H: [CH2]CC(O)CN + [H] | 424.6
N-H: CCC(O)C[NH] + [H] | 419.6
C-H: C[CH]C(O)CN + [H] | 418.8
C-O: CC[CH]CN + [OH] | 413.4
C-H: CCC(O)[CH]N + [H] | 391.8
C-H: CC[C](O)CN + [H] | 389.3
C-C: [CH3] + [CH2]C(O)CN | 379.0
C-N: [CH2]C(O)CC + [NH2] | 371.7
C-C: [CH2]C + NC[CH]O | 356.8
C-C: CC[CH]O + [CH2]N | 344.7

CCC(O)CO

O-H: CCC([O])CO + [H] | 443.3
O-H: CCC(O)C[O] + [H] | 440.3
C-H: [CH2]CC(O)CO + [H] | 422.9
C-H: C[CH]C(O)CO + [H] | 418.3
C-O: CC[CH]CO + [OH] | 409.1
C-O: [CH2]C(O)CC + [OH] | 402.4
C-H: CCC(O)[CH]O + [H] | 395.9
C-H: CC[C](O)CO + [H] | 391.6
C-C: [CH3] + [CH2]C(O)CO | 376.3
C-C: [CH2]C + O[CH]CO | 358.2
C-C: CC[CH]O + [CH2]O | 357.6